Proton affinities (calculated, gas phase, 298.15 K, machine-learned potential, ±0.5 kcal/mol):

**COC12CCCC1SCS2**

ion formed	atom	proton affinity (kcal/mol)
COC12CCCC1[SH+]CS2	S	204.2
COC12CCCC1SC[SH+]2	S	201.0
C[OH+]C12CCCC1SCS2	O	200.9

**COC12CCCCC(CN)C1C2**

ion formed	atom	proton affinity (kcal/mol)
COC12CCCCC(C[NH3+])C1C2	N	225.8

**COC12CCNC1(N(C)c1cccc3ccccc13)CCCS2**

ion formed	atom	proton affinity (kcal/mol)
COC12CCNC1([NH+](C)c1cccc3ccccc13)CCCS2	N	244.3
COC12CC[NH2+]C1(N(C)c1cccc3ccccc13)CCCS2	N	236.2
COC12CCNC1(N(C)c1cccc3ccccc13)CCC[SH+]2	S	213.1